**Conformers (computed, isolated molecules, atoms numbered as in the SMILES, hydrogens last, ±0.004 eV)**

COC[C@@H]1C(=O)OC[C@@H]1CCO

| conformer | shape | energy above the lowest (eV) |
| --- | --- | --- |
| 1 | C1-O2-C3-C4 176°; O2-C3-C4-C5 -168°; C8-C9-C10-C11 160°; C9-C10-C11-O12 50°; C10-C11-O12-H26 45°; hydrogen bond O12-H···O2 1.89 Å | 0.000 |
| 2 | C1-O2-C3-C4 -174°; O2-C3-C4-C5 60°; C8-C9-C10-C11 162°; C9-C10-C11-O12 62°; C10-C11-O12-H26 -179° | 0.029 |
| 3 | C1-O2-C3-C4 -172°; O2-C3-C4-C5 59°; C8-C9-C10-C11 60°; C9-C10-C11-O12 59°; C10-C11-O12-H26 179° | 0.044 |
| 4 | C1-O2-C3-C4 -174°; O2-C3-C4-C5 59°; C8-C9-C10-C11 62°; C9-C10-C11-O12 57°; C10-C11-O12-H26 68° | 0.064 |
| 5 | C1-O2-C3-C4 179°; O2-C3-C4-C5 -168°; C8-C9-C10-C11 67°; C9-C10-C11-O12 -66°; C10-C11-O12-H26 -179° | 0.095 |

COC[C@@H]1C(=O)OC[C@H]1CCO

| conformer | shape | energy above the lowest (eV) |
| --- | --- | --- |
| 1 | C1-O2-C3-C4 179°; O2-C3-C4-C5 180°; C8-C9-C10-C11 -176°; C9-C10-C11-O12 -75°; C10-C11-O12-H26 83°; hydrogen bond O12-H···O2 1.82 Å | 0.000 |
| 2 | C1-O2-C3-C4 179°; O2-C3-C4-C5 -177°; C8-C9-C10-C11 -69°; C9-C10-C11-O12 64°; C10-C11-O12-H26 179° | 0.041 |
| 3 | C1-O2-C3-C4 177°; O2-C3-C4-C5 -176°; C8-C9-C10-C11 72°; C9-C10-C11-O12 69°; C10-C11-O12-H26 15°; hydrogen bond O12-H···O2 1.95 Å | 0.050 |
| 4 | C1-O2-C3-C4 178°; O2-C3-C4-C5 -178°; C8-C9-C10-C11 -60°; C9-C10-C11-O12 -57°; C10-C11-O12-H26 -65° | 0.079 |
| 5 | C1-O2-C3-C4 179°; O2-C3-C4-C5 -177°; C8-C9-C10-C11 83°; C9-C10-C11-O12 -58°; C10-C11-O12-H26 -179° | 0.084 |

C=CO[C@@H](/C=C/c1ccc([N+](=O)[O-])cc1)CC#N

| conformer | shape | energy above the lowest (eV) |
| --- | --- | --- |
| 1 | C1-C2-O3-C4 -7°; C2-O3-C4-C5 82°; O3-C4-C5-C6 5°; C5-C6-C7-C8 158°; C9-C10-N11-O12 -2° | 0.000 |
| 2 | C1-C2-O3-C4 0°; C2-O3-C4-C5 159°; O3-C4-C5-C6 -1°; C5-C6-C7-C8 9°; C9-C10-N11-O12 0° | 0.019 |
| 3 | C1-C2-O3-C4 -9°; C2-O3-C4-C5 83°; O3-C4-C5-C6 6°; C5-C6-C7-C8 -13°; C9-C10-N11-O12 -180° | 0.034 |
| 4 | C1-C2-O3-C4 -9°; C2-O3-C4-C5 83°; O3-C4-C5-C6 6°; C5-C6-C7-C8 -170°; C9-C10-N11-O12 0° | 0.035 |
| 5 | C1-C2-O3-C4 -2°; C2-O3-C4-C5 160°; O3-C4-C5-C6 -129°; C5-C6-C7-C8 -168°; C9-C10-N11-O12 -1° | 0.053 |